Reaction enthalpies from bond strengths (calculated, isolated molecules, 298.15 K, bond dissociation enthalpies in kcal/mol, from a machine-learned potential, ±0.5 kcal/mol):

CSCN=CCC(N)=O + water (O) -> NC(=O)CC=NO + dimethyl sulfide (CSC)
Broken: N-C in CSCN=CCC(N)=O 69.3, O-H in water (O) 118.6
Formed: N-O in NC(=O)CC=NO 63.4, C-H in dimethyl sulfide (CSC) 93.5
ΔH = 187.9 - 156.9 = 31.0 kcal/mol

1-butene (C=CCC) + methane (C) -> CC=CCC + hydrogen ([H][H])
Broken: C-H in 1-butene (C=CCC) 111.4, C-H in methane (C) 104.7
Formed: C-C in CC=CCC 101.7, H-H in hydrogen ([H][H]) 104.1
ΔH = 216.1 - 205.8 = 10.3 kcal/mol

CC=COC(F)(F)F + hydrogen ([H][H]) -> CC=CO + fluoroform (FC(F)F)
Broken: O-C in CC=COC(F)(F)F 77.7, H-H in hydrogen ([H][H]) 104.1
Formed: O-H in CC=CO 81.3, C-H in fluoroform (FC(F)F) 106.6
ΔH = 181.8 - 187.9 = -6.1 kcal/mol